# Calculated conformers (isolated molecules, atoms numbered as in the SMILES, hydrogens last, ±0.4 kJ/mol)

## N#Cc1c[nH]c(S)n1

conformer: shape | ΔE (kJ/mol)
- 1: N5-C6-S7-H11 -179° | 0.00
- 2: N5-C6-S7-H11 -1° | 6.84

## N#Cc1nc(C2CC2)c[nH]1

- 1: N4-C5-C6-C7 -145° | 0.00
- 2: N4-C5-C6-C7 110° | 2.17